Computed reaction enthalpies from bond strengths (isolated molecules, 298.15 K, bond dissociation enthalpies in kcal/mol, ±0.6 kcal/mol)

Clc1cc(Cc2ccccc2)on1 + chlorine, ClCl -> chlorobenzene, Clc1ccccc1 + ClCc1cc(Cl)no1; broken C-C in Clc1cc(Cc2ccccc2)on1 91.1, Cl-Cl in chlorine, ClCl 57.8; formed C-Cl in chlorobenzene, Clc1ccccc1 96.9, C-Cl in ClCc1cc(Cl)no1 68.0; ΔH 148.9 - 164.9 = -16.0 kcal/mol

Fc1cc(-c2ccccc2)on1 + ammonia, N -> NF + c1ccc(-c2ccno2)cc1; broken F-C in Fc1cc(-c2ccccc2)on1 127.7, N-H in ammonia, N 107.2; formed F-N in NF 69.7, C-H in c1ccc(-c2ccno2)cc1 117.0; ΔH 234.9 - 186.7 = 48.2 kcal/mol

Fc1cc(C2CC2)no1 + hydrogen, [H][H] -> c1cc(C2CC2)no1 + hydrogen fluoride, F; broken C-F in Fc1cc(C2CC2)no1 129.1, H-H in hydrogen, [H][H] 104.1; formed C-H in c1cc(C2CC2)no1 118.1, F-H in hydrogen fluoride, F 136.3; ΔH 233.2 - 254.4 = -21.2 kcal/mol